Bond dissociation enthalpies (calculated, isolated molecules, 298.15 K, from a machine-learned potential, ±2 kJ/mol):

O=C1C=C(C2CCC2)C(=O)O1

bond: radicals formed | bond dissociation enthalpy (kJ/mol)
C-C: O=C1[C]=CC(=O)O1 + [CH]1CCC1 | 476
C-H: O=C1[C]=C(C2CCC2)C(=O)O1 + [H] | 496
C-H: O=C1C=C([C]2CCC2)C(=O)O1 + [H] | 344
C-H: O=C1C=C(C2[CH]CC2)C(=O)O1 + [H] | 421
C-H: O=C1C=C(C2C[CH]C2)C(=O)O1 + [H] | 420

O=C1C=C(CCl)C(=O)O1

C-C: O=C1[C]=CC(=O)O1 + [CH2]Cl | 452
C-Cl: [CH2]C1=CC(=O)OC1=O + [Cl] | 282
C-H: O=C1[C]=C(CCl)C(=O)O1 + [H] | 503
C-H: O=C1C=C([CH]Cl)C(=O)O1 + [H] | 348

O=C1C=C(CO)C(=O)O1

C-C: O=C1[C]=CC(=O)O1 + [CH2]O | 452
C-O: [CH2]C1=CC(=O)OC1=O + [OH] | 329
C-H: O=C1[C]=C(CO)C(=O)O1 + [H] | 499
C-H: O=C1C=C([CH]O)C(=O)O1 + [H] | 322
O-H: [O]CC1=CC(=O)OC1=O + [H] | 447

O=C1C=C(Cc2ccccc2)C(=O)O1

C-C: O=C1[C]=CC(=O)O1 + [CH2]c1ccccc1 | 422
C-C: [CH2]C1=CC(=O)OC1=O + [c]1ccccc1 | 373
C-H: O=C1[C]=C(Cc2ccccc2)C(=O)O1 + [H] | 500
C-H: O=C1C=C([CH]c2ccccc2)C(=O)O1 + [H] | 333
C-H: O=C1C=C(Cc2[c]cccc2)C(=O)O1 + [H] | 472
C-H: O=C1C=C(Cc2c[c]ccc2)C(=O)O1 + [H] | 473
C-H: O=C1C=C(Cc2cc[c]cc2)C(=O)O1 + [H] | 474